Proton affinities, calculated (gas phase, 298.15 K, machine-learned potential, ±2 kJ/mol)

NC(=O)c1cc2cccc(C(F)(F)F)c2[nH]1:

| ion formed | atom | proton affinity (kJ/mol) |
| --- | --- | --- |
| NC(=[OH+])c1cc2cccc(C(F)(F)F)c2[nH]1 | O | 865 |

CN(C)c1cncc(F)c1:

| ion formed | atom | proton affinity (kJ/mol) |
| --- | --- | --- |
| CN(C)c1c[nH+]cc(F)c1 | N | 951 |
| C[NH+](C)c1cncc(F)c1 | N | 898 |

COc1ccc(C2CO2)cc1 ((4-methoxyphenyl)oxirane):

| ion formed | atom | proton affinity (kJ/mol) |
| --- | --- | --- |
| C[OH+]c1ccc(C2CO2)cc1 | O | 785 |

Nc1ccc(C(=O)Nc2ccncc2)c(N)c1F:

| ion formed | atom | proton affinity (kJ/mol) |
| --- | --- | --- |
| Nc1ccc(C(=O)Nc2cc[nH+]cc2)c(N)c1F | N | 986 |
| Nc1ccc(C(=[OH+])Nc2ccncc2)c(N)c1F | O | 921 |
| Nc1ccc(C(=O)Nc2ccncc2)c([NH3+])c1F | N | 917 |
| Nc1c(C(=O)Nc2ccncc2)ccc([NH3+])c1F | N | 854 |

ON=COc1ccccc1:

| ion formed | atom | proton affinity (kJ/mol) |
| --- | --- | --- |
| O[NH+]=COc1ccccc1 | N | 875 |
| [OH2+]N=COc1ccccc1 | O | 771 |
| ON=C[OH+]c1ccccc1 | O | 760 |

CC(=O)c1cc(C(C)C)[nH]n1:

| ion formed | atom | proton affinity (kJ/mol) |
| --- | --- | --- |
| CC(=O)c1cc(C(C)C)[nH][nH+]1 | N | 912 |
| CC(=[OH+])c1cc(C(C)C)[nH]n1 | O | 892 |